Conformers (calculated, gas phase, atoms numbered as in the SMILES, hydrogens last, ±0.004 eV)

CC[P@](C)N(C(=O)N[C@H](CO)c1csnn1)c1occc1P(C)C:

| conformer | shape | ΔE (eV) |
| --- | --- | --- |
| 1 | C1-C2-P3-C4 172°; C2-P3-N5-C6 -131°; P3-N5-C6-O7 -174°; N5-C6-N8-C9 -172°; C6-N8-C9-C10 -82°; hydrogen bond O11-H···O7 1.86 Å | 0.000 |
| 2 | C1-C2-P3-C4 -75°; C2-P3-N5-C6 -81°; P3-N5-C6-O7 4°; N5-C6-N8-C9 172°; C6-N8-C9-C10 -75° | 0.042 |
| 3 | C1-C2-P3-C4 -73°; C2-P3-N5-C6 -120°; P3-N5-C6-O7 176°; N5-C6-N8-C9 -175°; C6-N8-C9-C10 -79° | 0.086 |
| 4 | C1-C2-P3-C4 53°; C2-P3-N5-C6 -74°; P3-N5-C6-O7 12°; N5-C6-N8-C9 -167°; C6-N8-C9-C10 -89° | 0.112 |
| 5 | C1-C2-P3-C4 33°; C2-P3-N5-C6 -169°; P3-N5-C6-O7 -5°; N5-C6-N8-C9 167°; C6-N8-C9-C10 -87°; hydrogen bond O11-H···N16 2.07 Å | 0.209 |

CC[P@](C)N(C(=O)N[C@@H](CO)c1csnn1)c1occc1P(C)C:

| conformer | shape | ΔE (eV) |
| --- | --- | --- |
| 1 | C1-C2-P3-C4 -77°; C2-P3-N5-C6 50°; P3-N5-C6-O7 7°; N5-C6-N8-C9 167°; C6-N8-C9-C10 91°; hydrogen bond N8-H···N16 2.13 Å | 0.000 |
| 2 | C1-C2-P3-C4 -75°; C2-P3-N5-C6 -89°; P3-N5-C6-O7 4°; N5-C6-N8-C9 170°; C6-N8-C9-C10 83° | 0.020 |
| 3 | C1-C2-P3-C4 -76°; C2-P3-N5-C6 -164°; P3-N5-C6-O7 -9°; N5-C6-N8-C9 177°; C6-N8-C9-C10 75° | 0.051 |
| 4 | C1-C2-P3-C4 28°; C2-P3-N5-C6 -129°; P3-N5-C6-O7 177°; N5-C6-N8-C9 -162°; C6-N8-C9-C10 -73° | 0.095 |
| 5 | C1-C2-P3-C4 67°; C2-P3-N5-C6 -68°; P3-N5-C6-O7 4°; N5-C6-N8-C9 -39°; C6-N8-C9-C10 179°; hydrogen bond O11-H···N16 2.06 Å | 0.166 |

CC[P@](C)N1[C@H](C(C)(C)SC)O[C@](N)(C(=O)O)[C@]1(SC)N(C)C:

| conformer | shape | ΔE (eV) |
| --- | --- | --- |
| 1 | C1-C2-P3-C4 -176°; C2-P3-N5-C6 72°; N5-C6-C7-C8 57°; C6-C7-S10-C11 -160°; O12-C13-N14-H42 -49° | 0.000 |
| 2 | C1-C2-P3-C4 -91°; C2-P3-N5-C6 -97°; N5-C6-C7-C8 105°; C6-C7-S10-C11 -176°; O12-C13-N14-H42 -67° | 0.170 |
| 3 | C1-C2-P3-C4 50°; C2-P3-N5-C6 138°; N5-C6-C7-C8 158°; C6-C7-S10-C11 162°; O12-C13-N14-H42 65°; hydrogen bond O17-H···O12 1.95 Å | 0.196 |
| 4 | C1-C2-P3-C4 -88°; C2-P3-N5-C6 -90°; N5-C6-C7-C8 -39°; C6-C7-S10-C11 81°; O12-C13-N14-H42 -153° | 0.264 |
| 5 | C1-C2-P3-C4 33°; C2-P3-N5-C6 53°; N5-C6-C7-C8 -83°; C6-C7-S10-C11 169°; O12-C13-N14-H42 94°; hydrogen bond O17-H···N14 1.88 Å | 0.270 |

CC[P@](C)N1[C@H](C(C)(C)SC)O[C@@](N)(C(=O)O)[C@@]1(SC)N(C)C:

| conformer | shape | ΔE (eV) |
| --- | --- | --- |
| 1 | C1-C2-P3-C4 -174°; C2-P3-N5-C6 85°; N5-C6-C7-C8 -146°; C6-C7-S10-C11 -163°; O12-C13-N14-H42 -85°; hydrogen bond O17-H···O12 1.91 Å | 0.000 |
| 2 | C1-C2-P3-C4 -67°; C2-P3-N5-C6 -138°; N5-C6-C7-C8 72°; C6-C7-S10-C11 86°; O12-C13-N14-H42 -96°; hydrogen bond O17-H···O12 1.84 Å | 0.049 |
| 3 | C1-C2-P3-C4 -172°; C2-P3-N5-C6 68°; N5-C6-C7-C8 -37°; C6-C7-S10-C11 -167°; O12-C13-N14-H42 -84°; hydrogen bond O17-H···N14 1.91 Å | 0.095 |
| 4 | C1-C2-P3-C4 178°; C2-P3-N5-C6 91°; N5-C6-C7-C8 176°; C6-C7-S10-C11 -77°; O12-C13-N14-H42 -150°; hydrogen bond O17-H···N14 1.86 Å | 0.143 |
| 5 | C1-C2-P3-C4 -68°; C2-P3-N5-C6 71°; N5-C6-C7-C8 -30°; C6-C7-S10-C11 -167°; O12-C13-N14-H42 -44° | 0.164 |

CC[P@](C)N1C[C@H](OCC(F)(F)S(C)(=O)=O)[C@H]1C(=O)OC:

| conformer | shape | ΔE (eV) |
| --- | --- | --- |
| 1 | C1-C2-P3-C4 177°; C2-P3-N5-C6 -164°; C6-C7-O8-C9 -164°; C7-O8-C9-C10 -85°; O8-C9-C10-F11 60° | 0.000 |
| 2 | C1-C2-P3-C4 174°; C2-P3-N5-C6 -169°; C6-C7-O8-C9 78°; C7-O8-C9-C10 74°; O8-C9-C10-F11 -80° | 0.084 |
| 3 | C1-C2-P3-C4 -79°; C2-P3-N5-C6 33°; C6-C7-O8-C9 -180°; C7-O8-C9-C10 -177°; O8-C9-C10-F11 -64° | 0.099 |
| 4 | C1-C2-P3-C4 -70°; C2-P3-N5-C6 -62°; C6-C7-O8-C9 172°; C7-O8-C9-C10 105°; O8-C9-C10-F11 69° | 0.118 |
| 5 | C1-C2-P3-C4 172°; C2-P3-N5-C6 -159°; C6-C7-O8-C9 180°; C7-O8-C9-C10 96°; O8-C9-C10-F11 163° | 0.130 |

CC[P@](C)N1C[C@H](OCC(F)(F)S(C)(=O)=O)[C@@H]1C(=O)OC:

| conformer | shape | ΔE (eV) |
| --- | --- | --- |
| 1 | C1-C2-P3-C4 169°; C2-P3-N5-C6 -103°; C6-C7-O8-C9 79°; C7-O8-C9-C10 134°; O8-C9-C10-F11 -179° | 0.000 |
| 2 | C1-C2-P3-C4 -73°; C2-P3-N5-C6 30°; C6-C7-O8-C9 174°; C7-O8-C9-C10 -175°; O8-C9-C10-F11 57° | 0.016 |
| 3 | C1-C2-P3-C4 58°; C2-P3-N5-C6 -125°; C6-C7-O8-C9 79°; C7-O8-C9-C10 163°; O8-C9-C10-F11 60° | 0.069 |
| 4 | C1-C2-P3-C4 -75°; C2-P3-N5-C6 -99°; C6-C7-O8-C9 172°; C7-O8-C9-C10 -166°; O8-C9-C10-F11 -177° | 0.083 |